## Calculated bond dissociation enthalpies (isolated molecules, 298.15 K, some bonds left out, ±0.5 kcal/mol)

### CCC(CC(=O)O)(OC)OC

bond: radicals formed, bond dissociation enthalpy (kcal/mol)
C-O: CCC(C[C]=O)(OC)OC + [OH], 110.0
O-H: CCC(CC([O])=O)(OC)OC + [H], 109.2
C-H: [CH2]CC(CC(=O)O)(OC)OC + [H], 101.2
C-H: C[CH]C(CC(=O)O)(OC)OC + [H], 99.1
C-H: CCC([CH]C(=O)O)(OC)OC + [H], 97.2
C-H: [CH2]OC(CC)(CC(=O)O)OC + [H], 96.6
C-C: [CH2]C(CC)(OC)OC + O=[C]O, 93.0
C-C: [CH3] + [CH2]C(CC(=O)O)(OC)OC, 91.6
C-O: CC[C](CC(=O)O)OC + C[O], 89.5
C-C: [CH2]C + CO[C](CC(=O)O)OC, 87.7
C-O: CCC([O])(CC(=O)O)OC + [CH3], 84.0
C-C: CC[C](OC)OC + [CH2]C(=O)O, 83.4

### CS(=O)(=O)COC(=O)CS

C-H: CS(=O)(=O)[CH]OC(=O)CS + [H], 100.7
C-O: CS(=O)(=O)C[O] + O=[C]CS, 99.9
C-O: [CH2]S(C)(=O)=O + [O]C(=O)CS, 88.8
S-H: CS(=O)(=O)COC(=O)C[S] + [H], 88.7
C-C: CS(=O)(=O)CO[C]=O + [CH2]S, 88.0
C-H: CS(=O)(=O)COC(=O)[CH]S + [H], 85.0
C-S: [CH3] + O=C(CS)OC[S](=O)=O, 73.3
C-S: [CH2]C(=O)OCS(C)(=O)=O + [SH], 70.2
C-S: C[S](=O)=O + [CH2]OC(=O)CS, 68.3

### N#CC1NC(=O)NC1=O

N-H: N#CC1NC(=O)[N]C1=O + [H], 120.8
N-H: N#CC1[N]C(=O)NC1=O + [H], 109.5
C-C: [C]#N + O=C1[CH]NC(=O)N1, 96.9
C-H: N#C[C]1NC(=O)NC1=O + [H], 78.5

### N#Cc1cc(C2CC2)nc(Cc2ccccc2)n1

C-C: [C]#N + [c]1cc(C2CC2)nc(Cc2ccccc2)n1, 124.5
C-H: N#Cc1[c]c(C2CC2)nc(Cc2ccccc2)n1 + [H], 115.7
C-C: N#Cc1c[c]nc(Cc2ccccc2)n1 + [CH]1CC1, 113.1
C-H: N#Cc1cc(C2CC2)nc(Cc2[c]cccc2)n1 + [H], 113.0
C-H: N#Cc1cc(C2CC2)nc(Cc2cc[c]cc2)n1 + [H], 112.9
C-H: N#Cc1cc(C2CC2)nc(Cc2c[c]ccc2)n1 + [H], 112.6
C-H: N#Cc1cc(C2[CH]C2)nc(Cc2ccccc2)n1 + [H], 109.3
C-H: N#Cc1cc([C]2CC2)nc(Cc2ccccc2)n1 + [H], 102.4
C-C: [CH2]c1nc(C#N)cc(C2CC2)n1 + [c]1ccccc1, 94.0
C-C: N#Cc1cc(C2CC2)n[c]n1 + [CH2]c1ccccc1, 91.1
C-H: N#Cc1cc(C2CC2)nc([CH]c2ccccc2)n1 + [H], 82.5

### CN(C)c1ncc(S)cn1

C-H: CN(C)c1n[c]c(S)cn1 + [H], 106.5
C-N: C[N]C + Sc1cn[c]nc1, 104.3
C-H: [CH2]N(C)c1ncc(S)cn1 + [H], 91.2
C-S: CN(C)c1nc[c]cn1 + [SH], 90.3
C-N: [CH3] + C[N]c1ncc(S)cn1, 81.9
S-H: CN(C)c1ncc([S])cn1 + [H], 76.1

### COC1CCCCC1C(C)(C)C

C-H: [CH2]C(C)(C)C1CCCCC1OC + [H], 101.8
C-H: COC1C[CH]CCC1C(C)(C)C + [H], 99.3
C-H: COC1[CH]CCCC1C(C)(C)C + [H], 99.2
C-H: COC1CC[CH]CC1C(C)(C)C + [H], 99.1
C-H: COC1CCC[CH]C1C(C)(C)C + [H], 99.0
C-H: COC1CCCC[C]1C(C)(C)C + [H], 96.9
C-H: CO[C]1CCCCC1C(C)(C)C + [H], 95.5
C-H: [CH2]OC1CCCCC1C(C)(C)C + [H], 95.0
C-O: C[O] + CC(C)(C)C1[CH]CCCC1, 85.0
C-C: COC1CCCCC1[C](C)C + [CH3], 84.0
C-C: COC1[CH]CCCC1 + C[C](C)C, 82.7
C-O: [CH3] + CC(C)(C)C1CCCCC1[O], 82.4

### CC(=O)OCNC(=O)C(N)OC(C)=O

N-H: CC(=O)OC[N]C(=O)C(N)OC(C)=O + [H], 109.3
N-H: CC(=O)OCNC(=O)C([NH])OC(C)=O + [H], 101.8
C-N: CC(=O)OC[NH] + CC(=O)OC(N)[C]=O, 100.9
C-N: [CH2]OC(C)=O + CC(=O)OC(N)C([NH])=O, 100.5
C-H: [CH2]C(=O)OCNC(=O)C(N)OC(C)=O + [H], 100.3
C-O: C[C]=O + CC(=O)OC(N)C(=O)NC[O], 99.0
C-H: [CH2]C(=O)OC(N)C(=O)NCOC(C)=O + [H], 98.6
C-H: CC(=O)O[CH]NC(=O)C(N)OC(C)=O + [H], 97.7
C-O: CC(=O)OCNC(=O)C(N)[O] + C[C]=O, 97.2
C-C: [CH3] + CC(=O)OC(N)C(=O)NCO[C]=O, 94.9
C-C: CC(=O)OCNC(=O)C(N)O[C]=O + [CH3], 94.4
C-H: CC(=O)OCNC(=O)[C](N)OC(C)=O + [H], 85.2
C-C: CC(=O)OCN[C]=O + CC(=O)O[CH]N, 83.9
C-N: CC(=O)O[CH]C(=O)NCOC(C)=O + [NH2], 83.3
C-O: CC([O])=O + [CH2]NC(=O)C(N)OC(C)=O, 83.1
C-O: CC(=O)OCNC(=O)[CH]N + CC([O])=O, 76.9

### OCCC=Cc1cccc(-c2ccccc2)c1

C-C: OCCC=Cc1c[c]ccc1 + [c]1ccccc1, 118.0
C-C: [CH]=CCCO + [c]1cccc(-c2ccccc2)c1, 116.9
C-H: OCCC=Cc1cccc(-c2cc[c]cc2)c1 + [H], 113.0
C-H: OCCC=Cc1cc[c]c(-c2ccccc2)c1 + [H], 112.9
C-H: OCCC=Cc1[c]c(-c2ccccc2)ccc1 + [H], 112.9
C-H: OCCC=Cc1cccc(-c2c[c]ccc2)c1 + [H], 112.6
C-H: OCCC=Cc1c[c]cc(-c2ccccc2)c1 + [H], 112.6
C-H: OCCC=Cc1cccc(-c2[c]cccc2)c1 + [H], 112.5
C-H: OCCC=Cc1[c]ccc(-c2ccccc2)c1 + [H], 112.3
C-H: OCC[C]=Cc1cccc(-c2ccccc2)c1 + [H], 107.9
O-H: [O]CCC=Cc1cccc(-c2ccccc2)c1 + [H], 106.5
C-H: OCCC=[C]c1cccc(-c2ccccc2)c1 + [H], 104.2
C-C: [CH2]CO + [CH]=Cc1cccc(-c2ccccc2)c1, 103.3
C-O: [OH] + [CH2]CC=Cc1cccc(-c2ccccc2)c1, 95.5
C-H: O[CH]CC=Cc1cccc(-c2ccccc2)c1 + [H], 94.8
C-H: OC[CH]C=Cc1cccc(-c2ccccc2)c1 + [H], 82.2
C-C: [CH2]O + [CH2]C=Cc1cccc(-c2ccccc2)c1, 68.6